# Bond dissociation enthalpies, computed (gas phase, 298.15 K, ±0.02 eV)

## FC(F)(F)c1cncc(S)c1

bond	radicals formed	bond dissociation enthalpy (eV)
C-F	fluorine atom ([F]) + F[C](F)c1cncc(S)c1	5.146
C-H	FC(F)(F)c1[c]c(S)cnc1 + hydrogen atom ([H])	4.936
C-C	F[C](F)F + Sc1c[c]cnc1	4.735
C-H	FC(F)(F)c1[c]ncc(S)c1 + hydrogen atom ([H])	4.722
C-H	FC(F)(F)c1cn[c]c(S)c1 + hydrogen atom ([H])	4.657
C-S	FC(F)(F)c1c[c]cnc1 + sulfanyl radical ([SH])	3.819
S-H	FC(F)(F)c1cncc([S])c1 + hydrogen atom ([H])	3.544

## CC(=O)Nc1cccc(NC(=O)CC(C)C)c1

bond	radicals formed	bond dissociation enthalpy (eV)
C-H	CC(=O)Nc1[c]ccc(NC(=O)CC(C)C)c1 + hydrogen atom ([H])	4.930
C-H	CC(=O)Nc1cc[c]c(NC(=O)CC(C)C)c1 + hydrogen atom ([H])	4.929
C-H	CC(=O)Nc1[c]c(NC(=O)CC(C)C)ccc1 + hydrogen atom ([H])	4.911
C-H	CC(=O)Nc1c[c]cc(NC(=O)CC(C)C)c1 + hydrogen atom ([H])	4.890
C-N	CC(=O)Nc1c[c]ccc1 + CC(C)CC([NH])=O	4.824
C-N	CC([NH])=O + CC(C)CC(=O)Nc1c[c]ccc1	4.794
C-H	[CH2]C(C)CC(=O)Nc1cccc(NC(C)=O)c1 + hydrogen atom ([H])	4.411
N-H	CC(=O)Nc1cccc([N]C(=O)CC(C)C)c1 + hydrogen atom ([H])	4.318
C-H	[CH2]C(=O)Nc1cccc(NC(=O)CC(C)C)c1 + hydrogen atom ([H])	4.244
C-H	C[C](C)CC(=O)Nc1cccc(NC(C)=O)c1 + hydrogen atom ([H])	4.218
N-H	CC(=O)[N]c1cccc(NC(=O)CC(C)C)c1 + hydrogen atom ([H])	4.204
C-H	CC(=O)Nc1cccc(NC(=O)[CH]C(C)C)c1 + hydrogen atom ([H])	4.076
C-C	C[CH]CC(=O)Nc1cccc(NC(C)=O)c1 + methyl radical ([CH3])	3.825
C-C	CC(=O)Nc1cccc(N[C]=O)c1 + [CH2]C(C)C	3.821
C-C	methyl radical ([CH3]) + CC(C)CC(=O)Nc1cccc(N[C]=O)c1	3.809
C-C	[CH2]C(=O)Nc1cccc(NC(C)=O)c1 + isopropyl radical (C[CH]C)	3.667
C-N	CC(=O)Nc1cccc([NH])c1 + CC(C)C[C]=O	3.660
C-N	acetyl radical (C[C]=O) + CC(C)CC(=O)Nc1cccc([NH])c1	3.633

## N#CCN1CC1

bond	radicals formed	bond dissociation enthalpy (eV)
C-C	[C]#N + [CH2]N1CC1	4.973
C-H	N#CCN1[CH]C1 + hydrogen atom ([H])	4.574
C-H	N#C[CH]N1CC1 + hydrogen atom ([H])	3.784
C-N	[CH2]C#N + C1C[N]1	3.058